Enthalpies of homolysis of O=C1NC(=O)C(CCl)C1O (computed, isolated molecules, 298.15 K, some bonds left out, ±0.5 kcal/mol)

bond,radicals formed,enthalpy of homolysis (kcal/mol)
C-C,O=C1[CH]C(O)C(=O)N1 + [CH2]Cl,85.6
C-Cl,[CH2]C1C(=O)NC(=O)C1O + [Cl],84.6
C-O,O=C1[CH]C(CCl)C(=O)N1 + [OH],90.1
C-H,O=C1NC(=O)C(O)[C]1CCl + [H],94.2
C-H,O=C1NC(=O)C([CH]Cl)C1O + [H],98.9
C-H,O=C1NC(=O)C(CCl)[C]1O + [H],84.8
O-H,[O]C1C(=O)NC(=O)C1CCl + [H],108.8